Computed proton affinities (isolated molecules, 298.15 K, from a machine-learned potential, ±0.02 eV)

CC(=O)C(O)C(F)F

| ion formed | atom | proton affinity (eV) |
| --- | --- | --- |
| CC(=[OH+])C(O)C(F)F | O | 8.281 |

CNc1cnco1

| ion formed | atom | proton affinity (eV) |
| --- | --- | --- |
| CNc1c[nH+]co1 | N | 9.525 |
| C[NH2+]c1cnco1 | N | 8.813 |